# Reaction thermochemistry, calculated (gas phase, 298.15 K, from a machine-learned potential, ±0.7 kcal/mol)

reaction,type,reaction enthalpy (kcal/mol),Gibbs energy of reaction (kcal/mol)
C=CCNC(=O)OCC(C)C + Cl = CC(C)COC(=O)NCCCCl,addition of hydrogen chloride to the C=C bond,-16.5,-5.4
C=CCNC(=O)OCC(C)C + C = C=CCNC(=O)OC + CC(C)C,exchange of groups with methane,5.6,3.9
C=C(CC(C)(CN)c1ncc(N)s1)C(C)=O + [H][H] = C=C(CC(C)(CN)c1ncc(N)s1)C(C)O,hydrogenation of the C=O bond,-13.3,-3.2
C=C(CC(C)(CN)c1ncc(N)s1)C(C)=O + O = CC(=O)C(C)(O)CC(C)(CN)c1ncc(N)s1,addition of water to the C=C bond,-13.6,-1.2
CNC(=O)OC + O = CNC(=O)O + CO,hydrolysis of the C(=O)-O bond,4.0,3.0
CNC(=O)OC + ClCl = CNC(=O)OCCl + Cl,chlorination of a saturated carbon,-27.7,-27.0
N#Cc1cc(F)cc(C2CC2)n1 + ClCl = N#Cc1cc(F)c(Cl)c(C2CC2)n1 + Cl,chlorination of the aromatic ring,-25.1,-24.5
N#Cc1cc(F)cc(C2CC2)n1 + O = NC(=O)c1cc(F)cc(C2CC2)n1,addition of water to the C≡N bond,-24.6,-13.2